Effects of one substituent, computed (gas phase, 298.15 K, from a machine-learned potential, ±2 kJ/mol)

**Bond dissociation enthalpy**

| substituent | molecule | product | bond dissociation enthalpy (kJ/mol) |
| --- | --- | --- | --- |
| acetamido | CC(=O)NCNc1cccc(-c2ccccc2)c1 | CC(=O)NCNc1[c]ccc(-c2ccccc2)c1 + [H] | 464 |
| hydroxy | OCNc1cccc(-c2ccccc2)c1 | OCNc1[c]ccc(-c2ccccc2)c1 + [H] | 469 |
| amino | NCNc1cccc(-c2ccccc2)c1 | NCNc1[c]ccc(-c2ccccc2)c1 + [H] | 470 |
| mercapto | SCNc1cccc(-c2ccccc2)c1 | SCNc1[c]ccc(-c2ccccc2)c1 + [H] | 471 |
| methylsulfonyl | CS(=O)(=O)CNc1cccc(-c2ccccc2)c1 | CS(=O)(=O)CNc1[c]ccc(-c2ccccc2)c1 + [H] | 471 |
| trifluoromethyl | FC(F)(F)CNc1cccc(-c2ccccc2)c1 | FC(F)(F)CNc1[c]ccc(-c2ccccc2)c1 + [H] | 471 |
| methylthio | CSCNc1cccc(-c2ccccc2)c1 | CSCNc1[c]ccc(-c2ccccc2)c1 + [H] | 472 |
| tert-butyl | CC(C)(C)CNc1cccc(-c2ccccc2)c1 | CC(C)(C)CNc1[c]ccc(-c2ccccc2)c1 + [H] | 472 |
| hydroxymethyl | OCCNc1cccc(-c2ccccc2)c1 | OCCNc1[c]ccc(-c2ccccc2)c1 + [H] | 472 |
| aminomethyl | NCCNc1cccc(-c2ccccc2)c1 | NCCNc1[c]ccc(-c2ccccc2)c1 + [H] | 472 |
| ethyl | CCCNc1cccc(-c2ccccc2)c1 | CCCNc1[c]ccc(-c2ccccc2)c1 + [H] | 472 |
| acetoxy | CC(=O)OCNc1cccc(-c2ccccc2)c1 | CC(=O)OCNc1[c]ccc(-c2ccccc2)c1 + [H] | 472 |
| cyclopropyl | c1ccc(-c2cccc(NCC3CC3)c2)cc1 | [c]1ccc(-c2ccccc2)cc1NCC1CC1 + [H] | 472 |
| methyl | CCNc1cccc(-c2ccccc2)c1 | CCNc1[c]ccc(-c2ccccc2)c1 + [H] | 473 |
| dimethylamino | CN(C)CNc1cccc(-c2ccccc2)c1 | CN(C)CNc1[c]ccc(-c2ccccc2)c1 + [H] | 473 |
| H | CNc1cccc(-c2ccccc2)c1 | CNc1[c]ccc(-c2ccccc2)c1 + [H] | 473 |
| formyl | O=CCNc1cccc(-c2ccccc2)c1 | O=CCNc1[c]ccc(-c2ccccc2)c1 + [H] | 473 |
| methoxycarbonyl | COC(=O)CNc1cccc(-c2ccccc2)c1 | COC(=O)CNc1[c]ccc(-c2ccccc2)c1 + [H] | 473 |
| vinyl | C=CCNc1cccc(-c2ccccc2)c1 | C=CCNc1[c]ccc(-c2ccccc2)c1 + [H] | 473 |
| carboxy | O=C(O)CNc1cccc(-c2ccccc2)c1 | O=C(O)CNc1[c]ccc(-c2ccccc2)c1 + [H] | 473 |
| nitro | O=[N+]([O-])CNc1cccc(-c2ccccc2)c1 | O=[N+]([O-])CNc1[c]ccc(-c2ccccc2)c1 + [H] | 473 |
| cyano | N#CCNc1cccc(-c2ccccc2)c1 | N#CCNc1[c]ccc(-c2ccccc2)c1 + [H] | 473 |
| isopropyl | CC(C)CNc1cccc(-c2ccccc2)c1 | CC(C)CNc1[c]ccc(-c2ccccc2)c1 + [H] | 474 |
| methoxy | COCNc1cccc(-c2ccccc2)c1 | COCNc1[c]ccc(-c2ccccc2)c1 + [H] | 474 |
| fluoro | FCNc1cccc(-c2ccccc2)c1 | FCNc1[c]ccc(-c2ccccc2)c1 + [H] | 474 |
| carbamoyl | NC(=O)CNc1cccc(-c2ccccc2)c1 | NC(=O)CNc1[c]ccc(-c2ccccc2)c1 + [H] | 475 |
| ethynyl | C#CCNc1cccc(-c2ccccc2)c1 | C#CCNc1[c]ccc(-c2ccccc2)c1 + [H] | 475 |
| chloro | ClCNc1cccc(-c2ccccc2)c1 | ClCNc1[c]ccc(-c2ccccc2)c1 + [H] | 475 |
| bromo | BrCNc1cccc(-c2ccccc2)c1 | BrCNc1[c]ccc(-c2ccccc2)c1 + [H] | 476 |
| acetyl | CC(=O)CNc1cccc(-c2ccccc2)c1 | CC(=O)CNc1[c]ccc(-c2ccccc2)c1 + [H] | 476 |

| substituent | molecule | product | bond dissociation enthalpy (kJ/mol) |
| --- | --- | --- | --- |
| methoxy | COCc1ccc(OC)cc1 | COCc1[c]cc(OC)cc1 + [H] | 470 |
| amino | COCc1ccc(N)cc1 | COCc1[c]cc(N)cc1 + [H] | 471 |
| H | methoxymethylbenzene (COCc1ccccc1) | COCc1[c]cccc1 + [H] | 471 |
| formyl | COCc1ccc(C=O)cc1 | COCc1[c]cc(C=O)cc1 + [H] | 471 |
| methyl | COCc1ccc(C)cc1 | COCc1[c]cc(C)cc1 + [H] | 472 |
| trifluoromethoxy | COCc1ccc(OC(F)(F)F)cc1 | COCc1[c]cc(OC(F)(F)F)cc1 + [H] | 473 |
| cyano | COCc1ccc(C#N)cc1 | COCc1[c]cc(C#N)cc1 + [H] | 474 |

**Proton affinity**

| substituent | molecule | product | proton affinity (kJ/mol) |
| --- | --- | --- | --- |
| cyano | N#CN1CCC(Cc2ccccc2)CC1=O | N#CN1CCC(Cc2ccccc2)CC1=[OH+] | 854 |
| nitro | O=C1CC(Cc2ccccc2)CCN1[N+](=O)[O-] | O=[N+]([O-])N1CCC(Cc2ccccc2)CC1=[OH+] | 874 |
| trifluoromethyl | O=C1CC(Cc2ccccc2)CCN1C(F)(F)F | [OH+]=C1CC(Cc2ccccc2)CCN1C(F)(F)F | 876 |
| formyl | O=CN1CCC(Cc2ccccc2)CC1=O | O=CN1CCC(Cc2ccccc2)CC1=[OH+] | 884 |
| fluoro | O=C1CC(Cc2ccccc2)CCN1F | [OH+]=C1CC(Cc2ccccc2)CCN1F | 890 |
| carboxy | O=C(O)N1CCC(Cc2ccccc2)CC1=O | O=C(O)N1CCC(Cc2ccccc2)CC1=[OH+] | 894 |
| methylsulfonyl | CS(=O)(=O)N1CCC(Cc2ccccc2)CC1=O | CS(=O)(=O)N1CCC(Cc2ccccc2)CC1=[OH+] | 897 |
| chloro | O=C1CC(Cc2ccccc2)CCN1Cl | [OH+]=C1CC(Cc2ccccc2)CCN1Cl | 898 |
| hydroxy | O=C1CC(Cc2ccccc2)CCN1O | ON1CCC(Cc2ccccc2)CC1=[OH+] | 903 |
| bromo | O=C1CC(Cc2ccccc2)CCN1Br | [OH+]=C1CC(Cc2ccccc2)CCN1Br | 905 |
| ethynyl | C#CN1CCC(Cc2ccccc2)CC1=O | C#CN1CCC(Cc2ccccc2)CC1=[OH+] | 908 |
| carbamoyl | NC(=O)N1CCC(Cc2ccccc2)CC1=O | NC(=O)N1CCC(Cc2ccccc2)CC1=[OH+] | 910 |
| acetyl | CC(=O)N1CCC(Cc2ccccc2)CC1=O | CC(=O)N1CCC(Cc2ccccc2)CC1=[OH+] | 914 |
| acetoxy | CC(=O)ON1CCC(Cc2ccccc2)CC1=O | CC(=O)ON1CCC(Cc2ccccc2)CC1=[OH+] | 914 |
| hydroxymethyl | O=C1CC(Cc2ccccc2)CCN1CO | OCN1CCC(Cc2ccccc2)CC1=[OH+] | 915 |
| vinyl | C=CN1CCC(Cc2ccccc2)CC1=O | C=CN1CCC(Cc2ccccc2)CC1=[OH+] | 917 |
| mercapto | O=C1CC(Cc2ccccc2)CCN1S | [OH+]=C1CC(Cc2ccccc2)CCN1S | 919 |
| acetamido | CC(=O)NN1CCC(Cc2ccccc2)CC1=O | CC(=O)NN1CCC(Cc2ccccc2)CC1=[OH+] | 922 |
| H | O=C1CC(Cc2ccccc2)CCN1 | [OH+]=C1CC(Cc2ccccc2)CCN1 | 922 |
| methoxy | CON1CCC(Cc2ccccc2)CC1=O | CON1CCC(Cc2ccccc2)CC1=[OH+] | 923 |
| amino | NN1CCC(Cc2ccccc2)CC1=O | NN1CCC(Cc2ccccc2)CC1=[OH+] | 923 |
| methylthio | CSN1CCC(Cc2ccccc2)CC1=O | CSN1CCC(Cc2ccccc2)CC1=[OH+] | 933 |
| methyl | CN1CCC(Cc2ccccc2)CC1=O | CN1CCC(Cc2ccccc2)CC1=[OH+] | 938 |
| cyclopropyl | O=C1CC(Cc2ccccc2)CCN1C1CC1 | [OH+]=C1CC(Cc2ccccc2)CCN1C1CC1 | 944 |
| ethyl | CCN1CCC(Cc2ccccc2)CC1=O | CCN1CCC(Cc2ccccc2)CC1=[OH+] | 945 |
| methoxycarbonyl | COC(=O)N1CCC(Cc2ccccc2)CC1=O | COC(=O)N1CCC(Cc2ccccc2)CC1=[OH+] | 947 |
| tert-butyl | CC(C)(C)N1CCC(Cc2ccccc2)CC1=O | CC(C)(C)N1CCC(Cc2ccccc2)CC1=[OH+] | 948 |
| isopropyl | CC(C)N1CCC(Cc2ccccc2)CC1=O | CC(C)N1CCC(Cc2ccccc2)CC1=[OH+] | 952 |
| aminomethyl | NCN1CCC(Cc2ccccc2)CC1=O | NCN1CCC(Cc2ccccc2)CC1=[OH+] | 957 |
| dimethylamino | CN(C)N1CCC(Cc2ccccc2)CC1=O | CN(C)N1CCC(Cc2ccccc2)CC1=[OH+] | 964 |